**Isomers, computed (gas phase, 298.15 K)**

C7H13NO (±0.19 kcal/mol):

isomer: ΔH relative to the lowest isomer listed (kcal/mol)
CC[C@H]1CC[C@H](N)C1=O: 0.0
CC[C@H]1CC[C@@H](N)C1=O: 1.0

C9H10ClNO3 (±0.6 kcal/mol):

O=[N+]([O-])[C@H](CO)Cc1ccc(Cl)cc1: 0.0
O=[N+]([O-])c1ccc(C[C@H](Cl)CO)cc1: 0.2

C3H6BN3O3 (±0.5 kcal/mol):

N#CCNC(=O)NB(O)O: 0.0
Cc1nnn(B(O)O)c1O: 32.1
CCOB(O)c1nnno1: 85.3